Effects of one substituent (computed, isolated molecules, 298.15 K, ±2 kJ/mol):

Bond dissociation enthalpy

| substituent | molecule | product | bond dissociation enthalpy (kJ/mol) |
| --- | --- | --- | --- |
| vinyl | C=CCS(=O)(=O)NCF | [CH2]C=C + O=[S](=O)NCF | 262.1 |
| cyano | N#CCS(=O)(=O)NCF | [CH2]C#N + O=[S](=O)NCF | 266.8 |
| formyl | O=CCS(=O)(=O)NCF | [CH2]C=O + O=[S](=O)NCF | 279.0 |
| methylthio | CSCS(=O)(=O)NCF | [CH2]SC + O=[S](=O)NCF | 289.2 |
| chloro | O=S(=O)(CCl)NCF | O=[S](=O)NCF + [CH2]Cl | 292.3 |
| bromo | O=S(=O)(CBr)NCF | O=[S](=O)NCF + [CH2]Br | 298.4 |
| H | CS(=O)(=O)NCF | [CH3] + O=[S](=O)NCF | 319.5 |
| methyl | CCS(=O)(=O)NCF | [CH2]C + O=[S](=O)NCF | 320.5 |

Deprotonation enthalpy

| substituent | molecule | product | deprotonation enthalpy (kJ/mol) |
| --- | --- | --- | --- |
| carboxy | NC(=O)CNC(=O)OCC(=O)O | NC(=O)[CH-]NC(=O)OCC(=O)O | 1450.9 |
| carbamoyl | NC(=O)CNC(=O)OCC(N)=O | NC(=O)[CH-]NC(=O)OCC(N)=O | 1468.9 |
| acetamido | CC(=O)NCOC(=O)NCC(N)=O | CC(=O)NCOC(=O)N[CH-]C(N)=O | 1490.9 |
| acetyl | CC(=O)COC(=O)NCC(N)=O | CC(=O)COC(=O)N[CH-]C(N)=O | 1508.5 |
| bromo | NC(=O)CNC(=O)OCBr | NC(=O)[CH-]NC(=O)OCBr | 1513.7 |
| tert-butyl | CC(C)(C)COC(=O)NCC(N)=O | CC(C)(C)COC(=O)N[CH-]C(N)=O | 1526.0 |
| acetoxy | CC(=O)OCOC(=O)NCC(N)=O | CC(=O)OCOC(=O)N[CH-]C(N)=O | 1528.1 |
| dimethylamino | CN(C)COC(=O)NCC(N)=O | CN(C)COC(=O)N[CH-]C(N)=O | 1539.1 |